Reaction enthalpies from bond strengths (calculated, isolated molecules, 298.15 K, bond dissociation enthalpies in kJ/mol, ±2 kJ/mol)

CC(=O)Nc1nnno1 + hydrogen chloride (Cl) → O=C(CCl)Nc1nnno1 + hydrogen ([H][H]): ΔH 88.1 kJ/mol
  broken: C-H in CC(=O)Nc1nnno1 410.0, Cl-H in hydrogen chloride (Cl) 431.1
  formed: C-Cl in O=C(CCl)Nc1nnno1 317.6, H-H in hydrogen ([H][H]) 435.4